Conformers, calculated (isolated molecules, atoms numbered as in the SMILES, hydrogens last, machine-learned potential, ±0.4 kJ/mol)

CCCC(=O)NCC

conformer: shape, energy above the lowest (kJ/mol)
1: C1-C2-C3-C4 -65°; C2-C3-C4-O5 -49°; C3-C4-N6-C7 -177°; C4-N6-C7-C8 81°, 0.00
2: C1-C2-C3-C4 -66°; C2-C3-C4-O5 -43°; C3-C4-N6-C7 176°; C4-N6-C7-C8 -80°, 0.25
3: C1-C2-C3-C4 -180°; C2-C3-C4-O5 -1°; C3-C4-N6-C7 176°; C4-N6-C7-C8 -80°, 3.36
4: C1-C2-C3-C4 -59°; C2-C3-C4-O5 103°; C3-C4-N6-C7 173°; C4-N6-C7-C8 -79°, 4.43

CCCC(=O)NCC#N

1: C1-C2-C3-C4 65°; C2-C3-C4-O5 51°; C3-C4-N6-C7 174°; C4-N6-C7-C8 -95°, 0.00
2: C1-C2-C3-C4 66°; C2-C3-C4-O5 39°; C3-C4-N6-C7 -173°; C4-N6-C7-C8 106°, 0.15
3: C1-C2-C3-C4 67°; C2-C3-C4-O5 38°; C3-C4-N6-C7 180°; C4-N6-C7-C8 -118°, 0.35
4: C1-C2-C3-C4 66°; C2-C3-C4-O5 44°; C3-C4-N6-C7 -179°; C4-N6-C7-C8 169°, 1.54
5: C1-C2-C3-C4 -180°; C2-C3-C4-O5 0°; C3-C4-N6-C7 173°; C4-N6-C7-C8 -93°, 2.44

CCCC(=O)NCC(=O)O

1: C1-C2-C3-C4 65°; C2-C3-C4-O5 44°; C3-C4-N6-C7 -178°; C4-N6-C7-C8 179°; N6-C7-C8-O9 0°, 0.00
2: C1-C2-C3-C4 176°; C2-C3-C4-O5 -49°; C3-C4-N6-C7 179°; C4-N6-C7-C8 -179°; N6-C7-C8-O9 1°, 1.84
3: C1-C2-C3-C4 -65°; C2-C3-C4-O5 -48°; C3-C4-N6-C7 -177°; C4-N6-C7-C8 -76°; N6-C7-C8-O9 -121°; hydrogen bond O10-H···O5 1.76 Å, 1.96
4: C1-C2-C3-C4 -68°; C2-C3-C4-O5 -52°; C3-C4-N6-C7 -171°; C4-N6-C7-C8 74°; N6-C7-C8-O9 12°, 2.40
5: C1-C2-C3-C4 59°; C2-C3-C4-O5 -107°; C3-C4-N6-C7 -178°; C4-N6-C7-C8 179°; N6-C7-C8-O9 -1°, 4.27

CCCC(=O)NCC(=O)OC

1: C1-C2-C3-C4 66°; C2-C3-C4-O5 41°; C3-C4-N6-C7 -178°; C4-N6-C7-C8 179°; N6-C7-C8-O9 0°, 0.00
2: C1-C2-C3-C4 -65°; C2-C3-C4-O5 -47°; C3-C4-N6-C7 180°; C4-N6-C7-C8 178°; N6-C7-C8-O9 2°, 0.04
3: C1-C2-C3-C4 -176°; C2-C3-C4-O5 51°; C3-C4-N6-C7 -179°; C4-N6-C7-C8 179°; N6-C7-C8-O9 0°, 1.83
4: C1-C2-C3-C4 -180°; C2-C3-C4-O5 1°; C3-C4-N6-C7 -179°; C4-N6-C7-C8 179°; N6-C7-C8-O9 -1°, 2.85
5: C1-C2-C3-C4 -59°; C2-C3-C4-O5 109°; C3-C4-N6-C7 177°; C4-N6-C7-C8 -178°; N6-C7-C8-O9 1°, 4.26